Computed enthalpies of isomers of C11H9ClO (isolated molecules, 298.15 K, machine-learned potential, ±0.6 kcal/mol)

{"isomer": "Clc1cocc1Cc1ccccc1", "delta_h_relative_to_the_lowest_isomer_listed_kcal_per_mol": 16.8}
{"isomer": "COc1cc(Cl)cc2ccccc12", "delta_h_relative_to_the_lowest_isomer_listed_kcal_per_mol": 0.0}